Reaction energies (calculated, isolated molecules, 298.15 K, from a machine-learned potential, ±0.6 kcal/mol)

{"reaction": "NCC#CCc1ccccc1 + O[N+](=O)[O-] (nitric acid) -> NCC#CCc1cccc([N+](=O)[O-])c1 + O (water)", "type": "nitration of the aromatic ring with nitric acid", "heat_of_reaction_kcal_per_mol": -31.1, "gibbs_energy_of_reaction_kcal_per_mol": -29.4}
{"reaction": "NCC#CCc1ccccc1 + ClCl (chlorine) -> NCC#CCc1cccc(Cl)c1 + Cl (hydrogen chloride)", "type": "chlorination of the aromatic ring", "heat_of_reaction_kcal_per_mol": -30.1, "gibbs_energy_of_reaction_kcal_per_mol": -29.4}
{"reaction": "NCC#CCc1ccccc1 + [H][H] (hydrogen) -> NCC=CCc1ccccc1", "type": "hydrogenation of the C#C bond to C=C", "heat_of_reaction_kcal_per_mol": -40.7, "gibbs_energy_of_reaction_kcal_per_mol": -31.3}
{"reaction": "NCC#CCc1ccccc1 + O[N+](=O)[O-] (nitric acid) -> NCC#CCc1ccccc1[N+](=O)[O-] + O (water)", "type": "nitration of the aromatic ring with nitric acid", "heat_of_reaction_kcal_per_mol": -29.5, "gibbs_energy_of_reaction_kcal_per_mol": -27.3}
{"reaction": "NCCC#CCBr + ClCl (chlorine) -> NCC(Cl)C#CCBr + Cl (hydrogen chloride)", "type": "chlorination of a saturated carbon", "heat_of_reaction_kcal_per_mol": -27.9, "gibbs_energy_of_reaction_kcal_per_mol": -27.2}
{"reaction": "NCCC#CCBr + N (ammonia) -> NCC#CCCN + Br (hydrogen bromide)", "type": "exchange of bromine for amino", "heat_of_reaction_kcal_per_mol": 3.9, "gibbs_energy_of_reaction_kcal_per_mol": 4.2}
{"reaction": "NCCC#CCBr + C (methane) -> C#CCCN + CCBr (bromoethane)", "type": "exchange of groups with methane", "heat_of_reaction_kcal_per_mol": 3.2, "gibbs_energy_of_reaction_kcal_per_mol": 1.8}
{"reaction": "NCCC#CCBr + [H][H] (hydrogen) -> NCCC=CCBr", "type": "hydrogenation of the C#C bond to C=C", "heat_of_reaction_kcal_per_mol": -41.4, "gibbs_energy_of_reaction_kcal_per_mol": -32.1}
{"reaction": "NCCC#CCC=O + ClCl (chlorine) -> NCC(Cl)C#CCC=O + Cl (hydrogen chloride)", "type": "chlorination of a saturated carbon", "heat_of_reaction_kcal_per_mol": -28.3, "gibbs_energy_of_reaction_kcal_per_mol": -27.6}
{"reaction": "NCCC#CCC=O + C#N (hydrogen cyanide) -> N#CC(O)CC#CCCN", "type": "addition of hydrogen cyanide to the carbonyl group", "heat_of_reaction_kcal_per_mol": -18.0, "gibbs_energy_of_reaction_kcal_per_mol": -5.5}
{"reaction": "NCCC#CCC=O + OO (hydrogen peroxide) -> NCCC#CCC(=O)O + O (water)", "type": "oxidation of the C(=O)-H group with hydrogen peroxide", "heat_of_reaction_kcal_per_mol": -88.8, "gibbs_energy_of_reaction_kcal_per_mol": -86.6}
{"reaction": "NCCC#CCC=O + CO (methanol) -> COC(O)CC#CCCN", "type": "addition of methanol to the carbonyl group", "heat_of_reaction_kcal_per_mol": -12.6, "gibbs_energy_of_reaction_kcal_per_mol": -0.1}
{"reaction": "NCCC#CCF + [H][H] (hydrogen) -> NCCC=CCF", "type": "hydrogenation of the C#C bond to C=C", "heat_of_reaction_kcal_per_mol": -41.2, "gibbs_energy_of_reaction_kcal_per_mol": -31.8}
{"reaction": "NCCC#CCF + C (methane) -> CC#CCCN + CF (fluoromethane)", "type": "exchange of groups with methane", "heat_of_reaction_kcal_per_mol": 1.5, "gibbs_energy_of_reaction_kcal_per_mol": 0.1}
{"reaction": "NCCC#CCF + ClCl (chlorine) -> NCCC#CC(F)Cl + Cl (hydrogen chloride)", "type": "chlorination of a saturated carbon", "heat_of_reaction_kcal_per_mol": -28.1, "gibbs_energy_of_reaction_kcal_per_mol": -27.3}
{"reaction": "NCCC#CCF + C (methane) -> C#CCCN + CCF", "type": "exchange of groups with methane", "heat_of_reaction_kcal_per_mol": 1.8, "gibbs_energy_of_reaction_kcal_per_mol": 0.6}
{"reaction": "NCCC#CCO + C (methane) -> CC#CCCN + CO (methanol)", "type": "exchange of groups with methane", "heat_of_reaction_kcal_per_mol": 2.8, "gibbs_energy_of_reaction_kcal_per_mol": 0.6}
{"reaction": "NCCC#CCO -> NCCC#CC=O + [H][H] (hydrogen)", "type": "loss of hydrogen from the alcohol", "heat_of_reaction_kcal_per_mol": 17.8, "gibbs_energy_of_reaction_kcal_per_mol": 9.0}
{"reaction": "NCCC#CCO + C (methane) -> C#CCO (hydroxymethylacetylene) + CCCN", "type": "exchange of groups with methane", "heat_of_reaction_kcal_per_mol": 7.8, "gibbs_energy_of_reaction_kcal_per_mol": 6.3}
{"reaction": "NCCC#CCO + ClCl (chlorine) -> NC(Cl)CC#CCO + Cl (hydrogen chloride)", "type": "chlorination of a saturated carbon", "heat_of_reaction_kcal_per_mol": -34.1, "gibbs_energy_of_reaction_kcal_per_mol": -33.5}
{"reaction": "O=C(O)CC#CCC(F)(F)F + CO (methanol) -> COC(=O)CC#CCC(F)(F)F + O (water)", "type": "esterification with methanol", "heat_of_reaction_kcal_per_mol": -5.1, "gibbs_energy_of_reaction_kcal_per_mol": -3.7}
{"reaction": "O=C(O)CC#CCC(F)(F)F + CN (methylamine) -> CNC(=O)CC#CCC(F)(F)F + O (water)", "type": "condensation of the acid with methylamine", "heat_of_reaction_kcal_per_mol": -10.1, "gibbs_energy_of_reaction_kcal_per_mol": -9.1}
{"reaction": "O=C(O)CC#CCC(F)(F)F + ClCl (chlorine) -> O=C(O)C(Cl)C#CCC(F)(F)F + Cl (hydrogen chloride)", "type": "chlorination of a saturated carbon", "heat_of_reaction_kcal_per_mol": -21.4, "gibbs_energy_of_reaction_kcal_per_mol": -20.7}
{"reaction": "O=C(O)CC#CCC(F)(F)F + [H][H] (hydrogen) -> O=C(O)CC=CCC(F)(F)F", "type": "hydrogenation of the C#C bond to C=C", "heat_of_reaction_kcal_per_mol": -43.0, "gibbs_energy_of_reaction_kcal_per_mol": -33.9}
{"reaction": "O=C(O)CC#CCCc1ccccc1 + CN (methylamine) -> CNC(=O)CC#CCCc1ccccc1 + O (water)", "type": "condensation of the acid with methylamine", "heat_of_reaction_kcal_per_mol": -11.2, "gibbs_energy_of_reaction_kcal_per_mol": -10.0}
{"reaction": "O=C(O)CC#CCCc1ccccc1 + O[N+](=O)[O-] (nitric acid) -> O=C(O)CC#CCCc1ccc([N+](=O)[O-])cc1 + O (water)", "type": "nitration of the aromatic ring with nitric acid", "heat_of_reaction_kcal_per_mol": -31.8, "gibbs_energy_of_reaction_kcal_per_mol": -30.0}
{"reaction": "O=C(O)CC#CCCc1ccccc1 + O[N+](=O)[O-] (nitric acid) -> O=C(O)CC#CCCc1cccc([N+](=O)[O-])c1 + O (water)", "type": "nitration of the aromatic ring with nitric acid", "heat_of_reaction_kcal_per_mol": -32.2, "gibbs_energy_of_reaction_kcal_per_mol": -29.8}
{"reaction": "O=C(O)CC#CCCc1ccccc1 -> CC#CCCc1ccccc1 + O=C=O (carbon dioxide)", "type": "loss of carbon dioxide", "heat_of_reaction_kcal_per_mol": -8.8, "gibbs_energy_of_reaction_kcal_per_mol": -20.8}
{"reaction": "O=C(O)CC#CCO + CN (methylamine) -> CNC(=O)CC#CCO + O (water)", "type": "condensation of the acid with methylamine", "heat_of_reaction_kcal_per_mol": -9.6, "gibbs_energy_of_reaction_kcal_per_mol": -8.9}
{"reaction": "O=C(O)CC#CCO + [H][H] (hydrogen) -> O=C(O)CC=CCO", "type": "hydrogenation of the C#C bond to C=C", "heat_of_reaction_kcal_per_mol": -42.8, "gibbs_energy_of_reaction_kcal_per_mol": -33.2}
{"reaction": "O=C(O)CC#CCO + C (methane) -> C#CCC(=O)O (carboxymethylacetylene) + CCO (ethanol)", "type": "exchange of groups with methane", "heat_of_reaction_kcal_per_mol": 4.2, "gibbs_energy_of_reaction_kcal_per_mol": 2.9}
{"reaction": "O=C(O)CC#CCO + CO (methanol) -> COC(=O)CC#CCO + O (water)", "type": "esterification with methanol", "heat_of_reaction_kcal_per_mol": -5.1, "gibbs_energy_of_reaction_kcal_per_mol": -3.8}